Distorted molecules: computed forces (eV/Å, ±0.009) and positions (Å); atoms in the order of the SMILES, hydrogens last

**CC(C)(C)CC(=O)NCCC#N**

Energy above the relaxed shape: 2.727 eV

28
forces, positions
C -3.253 0.094 3.766 -0.456 1.916 -1.399
C 2.764 -0.233 0.189 -0.629 0.424 -1.572
C -4.990 -5.237 3.541 0.845 -0.142 -1.587
C -6.576 -4.814 7.601 -1.192 0.142 -2.933
C 2.209 -1.265 -1.202 -1.484 -0.197 -0.444
C 1.283 -4.560 -0.637 -0.965 0.017 0.928
O -1.269 6.299 2.912 -1.139 0.976 1.541
N 0.334 -4.979 -5.353 -0.324 -1.009 1.594
C -1.163 3.409 2.655 0.308 -0.960 2.817
C 0.353 0.512 -1.296 1.589 -0.153 2.819
C -4.266 3.218 4.180 2.594 -0.805 1.914
N 3.738 -2.514 -3.330 3.362 -1.289 1.268
H 1.704 1.135 -2.363 0.109 2.366 -2.109
H 1.308 -0.315 -0.074 -1.498 2.385 -1.397
H -0.410 -0.334 -1.033 -0.021 2.177 -0.390
H -0.421 2.030 0.262 0.873 -1.321 -1.713
H 0.970 0.618 1.736 1.349 0.002 -0.693
H 3.350 2.561 -5.045 1.367 0.153 -2.332
H 5.648 3.957 -7.474 -0.693 0.495 -3.607
H -0.226 0.057 -0.352 -2.200 0.548 -2.947
H 0.063 0.480 -0.189 -1.291 -0.955 -3.045
H -2.061 0.849 -0.045 -2.422 0.233 -0.476
H -0.154 -0.125 -0.037 -1.558 -1.262 -0.651
H -0.774 2.521 1.833 -0.055 -1.875 0.958
H 1.041 -0.375 -0.784 -0.423 -0.458 3.541
H 0.148 -2.274 0.282 0.501 -1.871 3.265
H 0.352 -0.259 0.336 1.978 -0.011 3.812
H 0.299 -0.453 -0.081 1.344 0.859 2.450

**COC(=O)CC(=O)/N=C/[C@@H]1CO1**

Energy above the relaxed shape: 0.474 eV

21
forces, positions
C 1.256 -3.427 -0.281 1.034 -0.692 -3.578
O -1.233 2.248 1.277 0.432 0.372 -3.008
C -1.808 3.070 -2.394 0.612 0.503 -1.671
O 1.961 -2.500 2.228 1.254 -0.217 -1.029
C -0.433 0.458 -0.877 -0.063 1.782 -1.174
C 1.533 1.563 2.648 0.004 1.844 0.316
O -1.844 -1.941 -2.017 0.732 2.637 0.966
N 0.227 -0.261 -0.116 -0.866 0.962 0.987
C -0.406 1.326 -1.082 -0.372 -0.016 1.653
C -1.054 -1.213 0.879 -1.236 -0.896 2.390
C -1.450 -0.633 0.139 -0.765 -1.462 3.667
O 0.078 0.812 0.262 -0.806 -2.283 2.489
H -0.252 0.132 -0.477 0.842 -0.689 -4.631
H 0.047 0.382 0.077 2.114 -0.737 -3.429
H 0.043 0.672 -0.372 0.673 -1.657 -3.143
H 0.036 -0.719 0.148 0.417 2.692 -1.586
H 0.561 -0.163 0.468 -1.105 1.807 -1.560
H 0.949 -0.269 0.087 0.675 -0.198 1.664
H 0.346 0.053 -0.003 -2.311 -0.777 2.242
H 0.562 0.034 0.282 0.212 -1.194 3.997
H 0.880 0.377 -0.880 -1.521 -1.732 4.452

**O=C(CF)C[C@@H](O)[C@@H]1CO1**

Energy above the relaxed shape: 5.034 eV

19
forces, positions
O -1.481 -2.306 -0.483 -0.631 -0.978 -2.153
C -0.441 0.975 2.469 0.043 -0.027 -1.927
C -1.892 7.921 6.707 0.464 0.739 -3.041
F -1.168 -1.170 -0.729 1.342 1.842 -2.495
C -7.603 1.999 0.893 0.430 0.354 -0.539
C 7.514 -0.242 -1.208 -0.313 -0.567 0.503
O -0.561 -0.114 -2.063 0.069 -1.945 0.376
C -4.222 0.266 6.290 0.253 -0.049 1.747
C -2.860 -1.203 0.086 -0.750 -0.117 3.026
O 1.286 -2.166 0.067 -0.532 1.135 2.354
H -2.437 1.108 -2.054 -0.262 1.258 -3.503
H 7.247 -5.993 -6.515 1.098 0.262 -3.460
H 0.377 -2.484 -1.533 0.183 1.486 -0.169
H 6.155 -0.654 0.802 1.378 0.272 -0.400
H -5.806 0.903 -0.166 -1.277 -0.545 0.555
H 0.715 0.447 2.061 -0.259 -2.190 -0.554
H 1.252 0.240 -1.109 1.159 -0.206 2.289
H -0.026 1.143 -3.679 -0.503 -0.341 4.249
H 3.952 1.329 0.165 -2.005 -0.574 2.867

**COC(=O)/C=C\C=C/C(C)(C)C**

Energy above the relaxed shape: 2.714 eV

28
forces, positions
C 0.170 1.760 -0.253 -1.903 5.000 1.220
O -0.739 1.089 -0.853 -1.743 4.018 0.196
C 2.183 -2.453 2.660 -1.138 2.929 0.565
O -0.887 0.380 -2.216 -0.726 2.762 1.734
C -1.010 1.313 1.511 -0.962 1.931 -0.558
C -0.854 3.564 -0.729 -0.469 0.671 -0.417
C 2.208 -2.031 5.510 0.137 0.142 0.695
C -5.662 3.411 -15.556 0.693 -1.101 0.899
C -1.635 -1.602 3.428 0.893 -2.172 -0.331
C -0.108 3.428 2.541 1.591 -3.413 0.338
C 2.835 1.767 -0.467 1.696 -1.687 -1.449
C 0.087 3.813 0.344 -0.483 -2.735 -0.834
H 0.614 0.469 -0.381 -2.551 4.585 2.019
H -1.605 -0.565 -0.287 -0.872 5.324 1.597
H 0.750 -1.541 1.021 -2.401 5.894 0.683
H 0.420 -0.709 -0.310 -1.444 2.349 -1.439
H 0.073 -1.968 -2.056 -0.428 0.242 -1.340
H -0.747 -0.122 -1.999 0.238 0.699 1.693
H 5.349 -3.575 11.724 1.051 -1.352 1.659
H 0.548 -2.458 -2.227 1.828 -4.103 -0.359
H 0.222 0.147 -0.561 0.984 -3.834 1.162
H -0.508 -0.314 -0.147 2.550 -3.057 0.781
H -0.341 0.206 -0.293 1.281 -0.812 -1.923
H -0.437 -0.601 -0.212 1.938 -2.402 -2.219
H -1.150 -0.371 0.045 2.732 -1.335 -1.137
H -0.096 -0.428 -0.390 -1.077 -3.017 0.034
H 0.020 -1.425 -0.598 -0.302 -3.446 -1.585
H 0.298 -1.181 0.755 -1.002 -1.868 -1.368

**OO[C@@H]1CCC[C@@H]1c1ccccc1**

Energy above the relaxed shape: 2.616 eV

27
forces, positions
O -2.588 -0.302 -1.735 1.208 -0.310 -2.295
O 2.560 1.669 -1.383 -0.049 0.509 -2.060
C -1.044 -3.935 0.261 -0.988 -0.225 -1.433
C 1.492 1.107 -6.297 -2.371 0.422 -1.595
C 1.367 -3.486 3.232 -2.985 0.619 -0.328
C 0.976 2.392 -0.754 -1.762 0.711 0.639
C -0.053 0.848 2.958 -0.827 -0.375 0.044
C -2.275 2.513 -1.760 0.575 -0.344 0.606
C 4.100 -6.018 3.398 1.159 -1.397 1.111
C -7.009 -1.367 -2.472 2.598 -1.443 1.646
C 4.683 2.194 1.688 3.268 -0.333 1.505
C -5.162 1.221 -2.346 2.732 0.846 1.064
C 5.412 0.737 1.904 1.273 0.835 0.559
H 1.105 0.779 1.912 1.721 -0.058 -1.565
H -0.406 0.681 -0.121 -0.914 -1.264 -1.838
H -0.779 -1.620 0.655 -2.077 1.454 -2.073
H 0.950 1.152 1.628 -2.975 -0.147 -2.422
H -0.005 1.189 0.212 -3.525 -0.340 -0.085
H -2.366 2.444 0.234 -3.536 1.458 -0.269
H -1.398 -2.125 0.142 -1.211 1.774 0.507
H 0.159 -0.365 -0.289 -2.013 0.661 1.705
H -0.239 -0.759 -0.430 -1.262 -1.285 0.423
H 0.431 1.502 -0.427 0.635 -2.400 1.238
H 0.646 -1.044 0.624 2.947 -2.372 1.966
H -0.849 0.560 -0.809 4.304 -0.383 1.944
H 0.418 -0.357 0.251 3.201 1.818 0.977
H -0.126 0.388 -0.280 0.849 1.758 0.238

**CC(=O)P(C)C**

Energy above the relaxed shape: 3.608 eV

15
forces, positions
C 4.841 1.291 -4.429 0.178 0.722 2.288
C 6.595 -1.859 5.172 -0.331 0.408 0.803
O -8.061 2.502 -2.403 -1.376 0.707 0.512
P -0.348 0.236 -2.950 0.770 -0.473 -0.358
C 1.685 -0.006 2.189 -0.430 -1.859 -0.777
C 8.493 2.490 7.246 0.188 0.742 -1.933
H 0.229 -0.045 -0.209 0.718 -0.044 2.826
H -4.135 1.607 2.708 -0.388 1.293 2.853
H -0.710 -3.091 0.036 0.899 1.756 2.112
H 0.213 0.158 -1.245 -0.129 -2.496 -1.573
H -0.313 -0.226 0.119 -1.447 -1.510 -0.810
H -1.283 0.069 0.002 -0.127 -2.515 0.069
H -2.821 -1.022 -1.240 1.049 1.544 -1.605
H -6.561 1.416 0.268 -0.743 0.899 -1.845
H 2.176 -3.521 -5.265 0.643 0.185 -2.559